Computed reaction energies (isolated molecules, 298.15 K, ±0.7 kcal/mol)

reaction: ΔH (kcal/mol)
COC1CCNCN1 + ClCl ⇌ COC1CCNC(Cl)N1 + Cl: -36.5
COC1CCNCN1 + ClCl ⇌ ClCOC1CCNCN1 + Cl: -32.8
COC(=O)C1CCCC(CN)C1 + C ⇌ CC1CCCC(CN)C1 + COC=O: 8.8
COC(=O)C1CCCC(CN)C1 + ClCl ⇌ COC(=O)C1CCCC(CN)C1Cl + Cl: -32.0
C=C(COC=CC(C)=O)C(=O)OC + O ⇌ C=C(COC=CC(C)(O)O)C(=O)OC: -2.0
C=C(COC=CC(C)=O)C(=O)OC + Br ⇌ C=C(COCC(Br)C(C)=O)C(=O)OC: -8.3